**Bonds broken and formed (calculated, isolated molecules, 298.15 K, bond dissociation enthalpies in kJ/mol, from a machine-learned potential, ±2 kJ/mol)**

CSCCCCCN(C)C + hydrogen sulfide, S → CSCCCCCS + dimethylamine, CNC: ΔH 7.4 kJ/mol
  broken: C-N in CSCCCCCN(C)C 332.1, S-H in hydrogen sulfide, S 380.5
  formed: C-S in CSCCCCCS 312.6, N-H in dimethylamine, CNC 392.6